## Calculated geometry (gas phase, Å, at the energy minimum)

43
C14H21N3O5
C -0.174 -0.839 0.140
C -1.037 0.761 4.078
O 0.928 0.620 2.740
H -3.249 1.528 0.120
H -1.458 1.736 4.318
H -4.495 -0.663 1.095
H 3.848 0.024 -1.062
O 4.173 -1.988 -3.522
N 0.234 -2.067 0.424
H 2.350 -0.446 -4.446
C -3.656 -0.744 1.789
H 1.027 -1.518 -3.955
H 0.852 1.766 0.693
C 2.394 -0.974 -2.345
C 1.643 -0.672 -3.652
H -0.242 3.088 1.113
C -1.297 -0.210 0.868
H 4.683 -2.804 -3.598
H 0.995 0.186 -3.490
O 3.201 -3.246 -1.961
H -1.875 0.074 3.965
N 0.514 -0.258 -0.887
N 1.224 -2.262 -0.473
C -0.181 2.104 0.645
H 2.648 1.088 -1.799
H -2.341 -1.939 0.530
O -0.621 2.237 -0.688
C -1.044 1.162 1.502
H -4.010 2.559 1.357
C 1.389 -1.183 -1.245
O -2.235 1.799 1.919
H 3.977 0.440 -2.781
H -3.856 -1.615 2.416
C -2.389 -0.978 1.029
C 3.284 0.223 -1.972
H -3.631 0.143 2.408
H -2.637 3.163 0.397
H -0.373 0.424 4.867
C 3.267 -2.196 -2.554
C -0.261 0.841 2.794
C -3.071 2.289 0.880
H 1.754 -3.116 -0.515
H -0.252 1.465 -1.144

Structure: C/C=C(/c1n[nH]c(C(C)(C)C(=O)O)n1)[C@@](CO)(OC)C(C)=O

27
C8H11N5O3
H -0.831 1.609 2.092
C -2.446 -2.443 -2.734
H -2.761 -2.938 -3.648
N 3.057 0.677 0.692
H 1.859 0.527 3.084
N 2.013 -1.178 0.064
H -1.098 1.827 -2.393
C -0.635 0.850 -2.499
N -0.197 1.053 -0.274
H 1.085 2.061 4.981
O -0.561 -1.539 -3.892
H -1.944 -3.178 -2.108
C 0.872 0.968 3.159
N 3.235 -1.437 -0.003
H -0.592 1.785 4.493
H -3.315 -2.060 -2.204
C 0.402 1.344 4.524
C 0.596 0.800 0.709
N -1.623 -0.172 -2.430
C 1.895 0.135 0.491
H -0.100 0.752 -3.437
O 3.944 -0.297 0.379
C -1.450 -1.368 -3.085
O 0.368 0.714 -1.491
H 0.375 0.470 5.175
C 0.152 1.158 2.046
H -2.301 -0.120 -1.692

Structure: C/C=C/C(=N/OCNC(C)=O)c1nnon1

31
C11H13BrF3N3
H 1.939 2.441 -0.287
H -1.072 2.355 1.989
H -1.409 1.704 -1.400
C 0.581 -1.182 -0.766
C -0.342 2.710 1.270
C 1.014 2.137 -0.772
F -0.019 -2.208 -3.188
C 1.756 -1.572 1.248
H 0.597 2.995 -1.299
N 2.150 -2.771 0.862
F 1.731 -3.458 -3.109
C -2.445 -0.138 1.386
H -1.586 0.017 2.029
C -2.321 0.558 0.069
Br 1.175 3.335 2.333
C -1.297 1.270 -0.413
H -3.178 0.457 -0.588
C 1.032 -2.454 -1.096
H -0.033 -0.623 -1.450
H 1.142 0.794 1.809
H -3.342 0.206 1.903
N 1.782 -3.237 -0.334
H -0.720 3.585 0.751
H 2.095 -1.271 2.233
C 0.954 -0.699 0.482
F -0.120 -4.145 -2.255
H -2.565 -1.211 1.230
C 0.019 1.615 0.266
H 1.244 1.366 -1.504
N 0.580 0.499 1.023
C 0.659 -3.076 -2.422

Structure: C/C=C\[C@@](C)(CBr)Nc1cnnc(C(F)(F)F)c1

49
C17H30BrN
H 1.735 2.374 -2.284
H 0.316 -0.091 -1.045
C 0.585 -2.983 2.012
C 2.792 0.485 -2.181
H 2.175 3.388 0.601
C 2.295 1.783 -1.553
C 2.204 0.693 0.688
H 0.702 3.630 -0.338
H -2.994 -2.631 -1.392
H -4.178 -1.404 -1.837
H 4.470 0.216 -0.871
C -3.899 -1.650 0.327
C 0.092 0.925 -0.715
H -3.709 0.466 0.687
H 3.907 -1.278 -1.602
H 3.167 2.381 -1.267
H 3.060 1.273 1.051
C 3.571 -0.338 -1.161
H -1.625 -0.801 -1.821
H -1.362 3.008 0.120
H 1.647 -2.742 2.088
H 0.280 -3.392 2.976
H -0.589 0.873 1.336
H -4.979 -1.560 0.402
C -0.212 -1.763 1.678
H 1.950 -0.101 -2.557
C 2.727 -0.606 0.080
H 1.584 0.480 1.562
C -1.947 2.098 0.222
H -0.149 -0.941 2.381
H -2.580 2.216 1.101
H 3.422 0.713 -3.043
Br -3.116 -0.475 2.863
H -2.580 2.005 -0.661
C 1.427 1.580 -0.300
H 1.890 -1.258 -0.182
H -1.037 -2.495 -0.082
C -3.183 -0.451 0.928
C 1.210 2.947 0.344
H 0.623 2.876 1.260
H 0.462 -3.755 1.254
N -2.359 -0.590 -1.159
H -3.594 -2.557 0.846
C -1.034 0.878 0.338
C -1.822 -0.443 0.206
H -0.291 1.453 -1.595
C -3.388 -1.646 -1.128
C -0.980 -1.645 0.595
H 3.315 -1.144 0.826

Structure: C/C=C/[C@@]1([C@H](C)CC2(C)CCCCC2)NCC[C@H]1Br